Calculated isomers (isolated molecules, 298.15 K)

C13H26N2O2S (±0.3 kcal/mol)

isomer: relative enthalpy (kcal/mol)
CC(C)[C@@]1(CN)CC[C@@H]2CCC[C@H]2[C@H]1S(N)(=O)=O: 8.1
CC(C)[C@@]1(CN)CC[C@H]2CCC[C@@H]2[C@@H]1S(N)(=O)=O: 4.7
CC(C)[C@@]1(CN)CC[C@@H]2CCC[C@@H]2[C@H]1S(N)(=O)=O: 4.6
CC(C)[C@@]1(CN)CC[C@@H]2CCC[C@H]2[C@@H]1S(N)(=O)=O: 0.0

C6H10OS (±0.4 kcal/mol)

C=CCO/C=C/SC: 6.2
C=C[C@@H](S)O/C=C\C: 2.0
C=C(C)CO/C=C\S: 0.0

C7H14N2O3 (±0.2 kcal/mol)

N[C@@H](CCO)C(=O)NC[C@@H]1CO1: 1.9
N[C@@H](CCO)C(=O)NC[C@H]1CO1: 0.0

C10H9N3O (±0.6 kcal/mol)

[N-]=[N+]=NC(=O)/C=C/Cc1ccccc1: 62.3
N#CC[C@@](N)(C#N)Oc1ccccc1: 41.0
N#C/C=N/C(=O)Cc1ccc(N)cc1: 37.9
N#Cc1ccc(/C=N/C(=O)CN)cc1: 32.7
N#Cc1ccc([C@@](O)(C#N)CN)cc1: 32.5
N#Cc1ccc(C[C@@](N)(O)C#N)cc1: 29.4
N#Cc1ccc(CC(=N)C(N)=O)cc1: 14.5
Nc1nc(=O)[nH]cc1-c1ccccc1: 0.0

C5H8N4 (±0.4 kcal/mol)

C[C@@H](CCC#N)N=[N+]=[N-]: 48.8
N#CC[C@@](N)(C#N)CN: 20.1
NCc1ncc(N)cn1: 10.8
NCc1cnc(N)cn1: 10.1
NCc1cnc(N)nc1: 2.3
NCc1nccc(N)n1: 0.0

C9H6ClNO (±0.5 kcal/mol)

Clc1cccnc1-c1ccco1: 22.7
N#Cc1cccc(C(=O)CCl)c1: 11.8
N#CCC(=O)c1cccc(Cl)c1: 11.6
N#Cc1ccc(CC(=O)Cl)cc1: 4.0
O=Cc1cc2cccc(Cl)c2[nH]1: 0.0

C8H13FOS (±0.2 kcal/mol)

CO[C@@H]1CSC[C@H]2[C@H]1C[C@@H]2F: 1.2
CO[C@@H]1CSC[C@@H]2[C@H]1C[C@@H]2F: 0.6
CO[C@@H]1CSC[C@@H]2[C@H]1C[C@H]2F: 0.6
CO[C@@H]1CSC[C@H]2[C@@H]1C[C@@H]2F: 0.0

C16H23NS (±0.3 kcal/mol)

C[C@@H]1CN[C@@H]2CS[C@@]2(CCCc2ccccc2)C1: 12.9
C[C@@H]1CN[C@H]2CS[C@]2(CCCc2ccccc2)C1: 8.0
C[C@@H]1CN[C@H]2CS[C@@]2(CCCc2ccccc2)C1: 0.4
C[C@@H]1CN[C@@H]2CS[C@]2(CCCc2ccccc2)C1: 0.0